**Calculated conformers (gas phase, atoms numbered as in the SMILES, hydrogens last, machine-learned potential, ±0.1 kcal/mol)**

**c1coc(C[C@]23NCS[C@@]24CCCC[C@H]4CN3)c1**

conformer,shape,ΔE (kcal/mol)
1,O3-C4-C5-C6 100°; C4-C5-C6-N7 -48°; S9 on C10 axial; C6 on C10 equatorial; C16 on C15 axial,0.00
2,O3-C4-C5-C6 97°; C4-C5-C6-N7 59°; S9 on C10 axial; C6 on C10 equatorial; C16 on C15 axial,3.60
3,O3-C4-C5-C6 108°; C4-C5-C6-N7 -51°,3.70

**c1coc(C[C@]23NCS[C@@]24CCCC[C@@H]4CN3)c1**

conformer,shape,ΔE (kcal/mol)
1,O3-C4-C5-C6 -106°; C4-C5-C6-N7 -87°; S9 on C10 axial; C6 on C10 equatorial; C16 on C15 equatorial,0.00
2,O3-C4-C5-C6 -107°; C4-C5-C6-N7 -86°,0.28
3,O3-C4-C5-C6 65°; C4-C5-C6-N7 -88°; S9 on C10 axial; C6 on C10 equatorial; C16 on C15 equatorial,2.79
4,O3-C4-C5-C6 62°; C4-C5-C6-N7 -87°,4.01
5,O3-C4-C5-C6 103°; C4-C5-C6-N7 163°; S9 on C10 axial; C6 on C10 equatorial; C16 on C15 equatorial,4.26

**CSCC(=O)C[N+](=O)[O-]**

conformer,shape,ΔE (kcal/mol)
1,C1-S2-C3-C4 -61°; S2-C3-C4-O5 101°; C3-C4-C6-N7 169°; C4-C6-N7-O8 -81°,0.00
2,C1-S2-C3-C4 -70°; S2-C3-C4-O5 99°; C3-C4-C6-N7 -35°; C4-C6-N7-O8 -56°,0.09
3,C1-S2-C3-C4 -69°; S2-C3-C4-O5 99°; C3-C4-C6-N7 -85°; C4-C6-N7-O8 -124°,0.28
4,C1-S2-C3-C4 -69°; S2-C3-C4-O5 97°; C3-C4-C6-N7 -80°; C4-C6-N7-O8 -115°,0.32
5,C1-S2-C3-C4 71°; S2-C3-C4-O5 -102°; C3-C4-C6-N7 -13°; C4-C6-N7-O8 -119°,0.37

**FC(F)[C@H]1COCC[C@H]2CCCN[C@@H]21**

conformer,shape,ΔE (kcal/mol)
1,F1-C2-C4-C5 -62°; C8 on C9 equatorial; C4 on C14 equatorial,0.00
2,F1-C2-C4-C5 -56°,0.96
3,F1-C2-C4-C5 166°; C8 on C9 equatorial; C4 on C14 equatorial,1.95
4,F1-C2-C4-C5 159°,3.82
5,F1-C2-C4-C5 -69°,4.33